# Calculated bonds broken and formed (gas phase, 298.15 K, bond dissociation enthalpies in kJ/mol, machine-learned potential, ±2 kJ/mol)

C=CC1(CO)CC1 + CCl (chloromethane) → CC1(CO)CC1 + C=CCl (vinyl chloride); broken C-C in C=CC1(CO)CC1 454.9, C-Cl in CCl (chloromethane) 349.7; formed C-C in CC1(CO)CC1 412.0, C-Cl in C=CCl (vinyl chloride) 396.0; ΔH 804.6 - 808.0 = -3.4 kJ/mol